## Computed heats of reaction (gas phase, 298.15 K, ±0.6 kcal/mol)

| reaction | type | heat of reaction (kcal/mol) | Gibbs energy of reaction (kcal/mol) | log10 K |
| --- | --- | --- | --- | --- |
| CC(CCC(N)=O)C(N)=O + methane, C → ethane, CC + NC(=O)CCCC(N)=O | exchange of groups with methane | 4.5 | 3.4 | -2.5 |
| CC(CCC(N)=O)C(N)=O + water, O → CC(CCC(=O)O)C(N)=O + ammonia, N | hydrolysis of the C(=O)-N bond | 2.0 | 2.1 | -1.5 |
| CC(CCC(N)=O)C(N)=O + chlorine, ClCl → CC(CC(Cl)C(N)=O)C(N)=O + hydrogen chloride, Cl | chlorination of a saturated carbon | -29.2 | -28.4 | 20.8 |
| CC(CCC(N)=O)C(N)=O + chlorine, ClCl → NC(=O)CCC(CCl)C(N)=O + hydrogen chloride, Cl | chlorination of a saturated carbon | -25.4 | -24.9 | 18.2 |
| CC(CCC(N)=O)C(N)=O + water, O → CC(CCC(N)=O)C(=O)O + ammonia, N | hydrolysis of the C(=O)-N bond | 2.6 | 2.7 | -2.0 |